Calculated vibrations (gas phase, harmonic)

CCC1(/N=C/N2CC[C@H](F)C[C@@H]2C(F)(F)F)CCCCC1, C15H24F4N2:

Frequencies (harmonic, cm-1): 12, 19, 50, 61, 74, 83, 97, 131, 142, 167, 184, 212, 229, 240, 263, 303, 312, 316, 337, 354, 368, 385, 394, 412, 444, 469, 494, 507, 526, 535, 537, 580, 587, 630, 692, 732, 752, 784, 790, 802, 840, 853, 866, 878, 921, 924, 943, 951, 960, 979, 986, 991, 1017, 1026, 1042, 1061, 1072, 1082, 1096, 1102, 1116, 1128, 1158, 1167, 1180, 1194, 1203, 1207, 1221, 1246, 1266, 1276, 1289, 1303, 1307, 1322, 1332, 1336, 1358, 1371, 1376, 1378, 1382, 1387, 1389, 1393, 1397, 1402, 1409, 1411, 1418, 1427, 1455, 1469, 1480, 1481, 1486, 1490, 1500, 1504, 1509, 1510, 1510, 1520, 1706, 3009, 3017, 3023, 3030, 3034, 3036, 3040, 3047, 3050, 3065, 3072, 3073, 3074, 3075, 3078, 3084, 3087, 3092, 3092, 3102, 3112, 3114, 3117, 3124
Zero-point energy: 10.514 eV
Entropy at 298.15 K (vibrations below 60 cm^-1 counted as 60): 609.5 J/(mol K)
Rotational constants (GHz): 0.564, 0.163, 0.146

CCC1(/N=C\N2CC[C@H](F)C[C@H]2C(F)(F)F)CCCCC1, C15H24F4N2:

Frequencies (harmonic, cm-1): 20, 25, 35, 55, 88, 104, 107, 120, 138, 156, 204, 218, 239, 242, 267, 283, 294, 314, 326, 332, 335, 377, 390, 407, 445, 462, 481, 485, 520, 546, 554, 562, 590, 644, 680, 708, 773, 785, 792, 816, 830, 837, 855, 868, 921, 928, 938, 940, 952, 959, 990, 1004, 1025, 1039, 1048, 1055, 1071, 1085, 1099, 1101, 1116, 1142, 1155, 1167, 1175, 1188, 1195, 1205, 1221, 1242, 1276, 1287, 1290, 1298, 1304, 1311, 1321, 1322, 1344, 1351, 1352, 1370, 1372, 1384, 1387, 1388, 1393, 1401, 1418, 1419, 1422, 1440, 1479, 1485, 1488, 1489, 1492, 1497, 1502, 1503, 1506, 1511, 1512, 1528, 1711, 3019, 3023, 3028, 3028, 3030, 3035, 3042, 3043, 3050, 3051, 3060, 3070, 3072, 3072, 3077, 3077, 3084, 3088, 3110, 3115, 3120, 3122, 3125, 3186
Zero-point energy: 10.510 eV
Entropy at 298.15 K (vibrations below 60 cm^-1 counted as 60): 608.0 J/(mol K)
Rotational constants (GHz): 0.502, 0.187, 0.158

CCC1(/N=C\c2nnon2)CCCNCCC1, C11H19N5O:

Frequencies (harmonic, cm-1): 24, 51, 60, 80, 103, 133, 152, 178, 191, 217, 251, 257, 279, 305, 327, 362, 375, 393, 425, 450, 486, 511, 599, 610, 658, 660, 664, 723, 761, 768, 789, 810, 849, 865, 884, 904, 935, 948, 957, 985, 1018, 1028, 1043, 1045, 1064, 1092, 1096, 1110, 1129, 1140, 1166, 1172, 1205, 1220, 1239, 1253, 1283, 1293, 1317, 1336, 1346, 1366, 1372, 1377, 1380, 1390, 1411, 1419, 1428, 1432, 1460, 1480, 1484, 1491, 1495, 1499, 1504, 1508, 1511, 1518, 1519, 1572, 1702, 2931, 2947, 3020, 3032, 3035, 3042, 3042, 3047, 3073, 3077, 3089, 3089, 3094, 3098, 3104, 3108, 3118, 3129, 3549
Zero-point energy: 8.401 eV
Entropy at 298.15 K (vibrations below 60 cm^-1 counted as 60): 532.4 J/(mol K)
Rotational constants (GHz): 0.665, 0.361, 0.273

CC[C@]1(/N=N/[C@@H]2CC[C@]3(S)[C@@H]2[C@H](F)[C@@H]3C#N)C[C@H]2NNC[C@@H]21, C15H22FN5S:

Frequencies (harmonic, cm-1): 20, 32, 38, 74, 80, 99, 102, 121, 140, 160, 163, 168, 196, 220, 239, 253, 273, 285, 305, 308, 324, 363, 370, 382, 392, 424, 440, 496, 525, 554, 569, 579, 626, 644, 666, 694, 698, 760, 768, 787, 796, 808, 830, 854, 873, 884, 892, 924, 931, 952, 957, 966, 981, 994, 1016, 1030, 1046, 1061, 1070, 1079, 1088, 1105, 1113, 1124, 1129, 1142, 1153, 1173, 1182, 1197, 1199, 1210, 1220, 1232, 1236, 1243, 1254, 1272, 1279, 1292, 1304, 1306, 1321, 1323, 1325, 1334, 1362, 1364, 1373, 1384, 1418, 1430, 1444, 1464, 1476, 1484, 1488, 1491, 1502, 1504, 1512, 1520, 1607, 2291, 2644, 2997, 3018, 3039, 3040, 3045, 3052, 3056, 3066, 3072, 3080, 3091, 3109, 3117, 3124, 3124, 3126, 3136, 3142, 3143, 3476, 3541
Zero-point energy: 9.943 eV
Entropy at 298.15 K (vibrations below 60 cm^-1 counted as 60): 624.0 J/(mol K)
Rotational constants (GHz): 0.533, 0.148, 0.140

CC[C@]1(/N=N/[C@@H]2CC[C@]3(S)[C@@H]2[C@H](F)[C@@H]3C#N)C[C@@H]2NNC[C@H]21, C15H22FN5S:

Frequencies (harmonic, cm-1): 19, 37, 53, 68, 76, 96, 112, 117, 141, 157, 172, 186, 192, 205, 231, 251, 272, 290, 306, 318, 330, 356, 373, 379, 394, 427, 435, 491, 516, 533, 563, 589, 618, 641, 663, 669, 693, 765, 779, 794, 806, 828, 847, 854, 882, 888, 904, 909, 923, 944, 956, 962, 983, 996, 999, 1036, 1043, 1052, 1061, 1079, 1083, 1086, 1109, 1120, 1144, 1147, 1166, 1174, 1185, 1188, 1195, 1203, 1214, 1239, 1244, 1245, 1249, 1270, 1274, 1287, 1290, 1299, 1316, 1317, 1327, 1337, 1368, 1371, 1387, 1396, 1415, 1435, 1457, 1464, 1468, 1482, 1483, 1491, 1503, 1505, 1511, 1516, 1599, 2290, 2675, 2991, 3008, 3034, 3037, 3045, 3057, 3075, 3076, 3081, 3086, 3090, 3112, 3122, 3123, 3130, 3136, 3140, 3145, 3149, 3504, 3517
Zero-point energy: 9.946 eV
Entropy at 298.15 K (vibrations below 60 cm^-1 counted as 60): 624.4 J/(mol K)
Rotational constants (GHz): 0.461, 0.169, 0.155

CC[C@]1(/N=N/[C@@H]2CC[C@]3(S)[C@@H]2[C@@H](F)[C@H]3C#N)C[C@H]2NNC[C@@H]21, C15H22FN5S:

Frequencies (harmonic, cm-1): 16, 34, 41, 67, 82, 92, 106, 120, 137, 162, 172, 180, 193, 205, 233, 255, 277, 289, 313, 317, 349, 361, 365, 382, 403, 413, 424, 484, 518, 549, 586, 592, 619, 626, 660, 690, 753, 773, 775, 784, 810, 820, 842, 861, 866, 875, 904, 916, 924, 933, 957, 972, 991, 1003, 1013, 1021, 1032, 1049, 1052, 1079, 1086, 1095, 1116, 1121, 1138, 1150, 1153, 1167, 1182, 1191, 1196, 1213, 1223, 1231, 1236, 1250, 1264, 1265, 1278, 1291, 1301, 1308, 1314, 1315, 1326, 1344, 1367, 1375, 1392, 1403, 1419, 1434, 1441, 1452, 1465, 1478, 1488, 1490, 1500, 1503, 1510, 1514, 1608, 2293, 2664, 2989, 2999, 3033, 3043, 3044, 3046, 3057, 3069, 3074, 3078, 3079, 3088, 3110, 3120, 3125, 3126, 3126, 3136, 3144, 3503, 3517
Zero-point energy: 9.942 eV
Entropy at 298.15 K (vibrations below 60 cm^-1 counted as 60): 623.5 J/(mol K)
Rotational constants (GHz): 0.444, 0.174, 0.168